# Calculated bonds broken and formed (isolated molecules, 298.15 K, bond dissociation enthalpies in kcal/mol, from a machine-learned potential, ±0.5 kcal/mol)

CP(C)CC(C=O)C=O + N -> CP(C)CN + O=CCC=O: ΔH 11.9 kcal/mol
  broken: C-C in CP(C)CC(C=O)C=O 72.6, N-H in N 107.2
  formed: C-N in CP(C)CN 79.1, C-H in O=CCC=O 88.8

CS(=O)C(C=O)Cc1ccc([N+](=O)[O-])cc1 + Cl -> CS(=O)C(C=O)Cc1ccc([N+](=O)[O-])c(Cl)c1 + [H][H]: ΔH 22.8 kcal/mol
  broken: C-H in CS(=O)C(C=O)Cc1ccc([N+](=O)[O-])cc1 115.8, Cl-H in Cl 103.0
  formed: C-Cl in CS(=O)C(C=O)Cc1ccc([N+](=O)[O-])c(Cl)c1 91.9, H-H in [H][H] 104.1

CSCC(C=O)CC(C)=O + Br -> CC(=O)Br + CSCC(C)C=O: ΔH 2.1 kcal/mol
  broken: C-C in CSCC(C=O)CC(C)=O 86.1, Br-H in Br 87.2
  formed: C-Br in CC(=O)Br 69.3, C-H in CSCC(C)C=O 101.9

C[Si](C)(C)C(C=O)CC#N + Cl -> C[Si](C)(C)C(C=O)CCl + C#N: ΔH 13.2 kcal/mol
  broken: C-C in C[Si](C)(C)C(C=O)CC#N 118.0, Cl-H in Cl 103.0
  formed: C-Cl in C[Si](C)(C)C(C=O)CCl 81.5, C-H in C#N 126.3